Calculated conformers of CSc1ccc2nc(C(C)(C)C)[nH]c2c1 (gas phase, atoms numbered as in the SMILES, hydrogens last, ±0.1 kcal/mol)

| conformer | shape | ΔE (kcal/mol) |
| --- | --- | --- |
| 1 | C1-S2-C3-C4 180°; N7-C8-C9-C10 -130° | 0.00 |
| 2 | C1-S2-C3-C4 72°; N7-C8-C9-C10 -174° | 0.00 |
| 3 | C1-S2-C3-C4 72°; N7-C8-C9-C10 -147° | 0.16 |
| 4 | C1-S2-C3-C4 75°; N7-C8-C9-C10 125° | 0.19 |